Calculated positions (Å), relaxed molecules. Atoms in no particular order

atom x y z
H1 1.254 -0.908 -2.273
H2 1.861 -1.769 0.560
C3 -1.685 1.391 1.711
H4 0.467 1.248 -1.733
H5 1.392 1.329 -0.244
C6 1.145 -1.683 -0.263
C7 -0.175 -1.171 0.248
C8 0.790 0.664 -0.871
C9 -0.367 0.109 -0.077
O10 -2.491 0.348 1.164
C11 1.567 -0.603 -1.275
H12 2.643 -0.445 -1.302
H13 -2.210 2.314 1.920
H14 -0.864 -1.752 0.843
C15 -1.511 0.949 0.321
H16 1.068 -2.671 -0.717
H17 -0.961 1.064 2.447
H18 -1.928 1.585 -0.453

SMILES: C1=C([C@@H]2CO2)CCC1

---

atom x y z
N1 -0.242 4.256 -2.321
N2 -1.197 -1.787 -0.029
N3 -1.014 -2.912 0.679
N4 2.135 -2.783 4.152
O5 0.287 5.178 -1.719
C6 0.107 -2.692 1.358
C7 0.659 -3.778 2.231
C8 -0.833 0.630 -1.718
O9 -0.771 4.347 -3.419
C10 -0.250 0.458 -0.459
H11 1.279 -4.460 1.649
C12 -0.838 1.873 -2.332
C13 -0.245 -0.848 0.195
H14 0.796 3.659 0.047
C15 -0.243 2.938 -1.675
H16 0.779 1.430 1.156
C17 0.351 2.800 -0.430
H18 -0.159 -4.358 2.653
C19 0.341 1.554 0.176
H20 -1.262 -0.216 -2.238
C21 0.632 -1.413 1.101
H22 1.529 -0.977 1.505
H23 -1.279 2.024 -3.304
C24 1.478 -3.235 3.315
H25 -2.038 -1.685 -0.568

SMILES: N#CCc1cc(-c2ccc([N+](=O)[O-])cc2)[nH]n1

---

atom x y z
F1 0.267 -2.972 -1.300
F2 1.399 1.455 -0.321
F3 -1.368 -1.518 -1.279
H4 -0.660 1.108 2.771
H5 1.752 -1.032 -0.393
H6 -1.313 0.528 -1.186
H7 0.992 -0.596 -1.937
O8 0.040 0.323 1.053
H9 0.479 2.163 1.905
O10 -0.655 1.194 -0.963
C11 -0.357 1.476 1.798
C12 0.358 0.569 -0.262
H13 -1.188 1.981 1.312
H14 -0.390 -2.086 0.357
C15 -0.177 -1.853 -0.681
C16 0.820 -0.741 -0.872

SMILES: CO[C@@](O)(F)CC(F)F

---

atom x y z
C1 -1.542 0.093 -0.523
C2 -1.101 1.696 1.266
N3 3.020 -1.375 1.538
C4 2.994 -0.149 1.011
H5 -0.361 -1.054 -4.422
O6 -2.630 0.585 -0.746
C7 0.239 -0.618 -2.286
C8 1.824 0.530 0.688
H9 1.226 -0.901 -1.931
H10 -0.304 -1.885 1.696
H11 -0.008 -2.473 -3.418
C12 -0.420 2.322 2.381
H13 -2.039 2.132 0.943
C14 -0.680 0.601 0.600
C15 -1.752 -1.375 -2.666
C16 -0.897 3.425 2.976
C17 -0.403 -1.458 -3.413
C18 -0.979 -0.996 -1.393
C19 0.617 -1.361 1.476
H20 -2.358 -0.534 -2.998
H21 0.496 1.871 2.739
H22 -0.384 3.879 3.811
C23 0.595 -0.083 0.922
C24 1.839 -1.956 1.763
H25 -2.371 -2.268 -2.630
H26 -1.811 3.890 2.634
H27 3.956 0.313 0.834
H28 1.872 -2.946 2.198
H29 -0.733 -1.870 -0.788
H30 1.869 1.520 0.256
H31 0.231 0.446 -2.522

SMILES: C=C/C=C(/C(=O)C1CCC1)c1ccncc1

---

atom x y z
C1 -0.492 -2.892 1.463
O2 1.212 3.200 0.120
C3 0.902 0.435 0.264
C4 -0.477 -3.620 0.282
H5 -0.862 -3.346 2.370
H6 0.020 -3.653 -1.802
H7 1.591 1.728 1.488
H8 -1.804 3.552 -0.666
C9 -0.797 3.699 -1.053
H10 1.757 0.524 -0.416
O11 1.283 0.819 1.569
H12 -0.490 4.733 -0.928
H13 -0.018 -1.007 2.376
H14 0.855 -1.322 -1.796
H15 -0.572 0.990 -1.231
H16 -1.080 1.253 0.423
Cl17 -1.057 -5.252 0.279
C18 0.468 -1.756 -0.882
C19 -0.223 1.330 -0.253
C20 0.453 -1.003 0.290
C21 0.004 -3.065 -0.896
C22 0.169 2.787 -0.349
C23 -0.025 -1.581 1.461
H24 -0.819 3.448 -2.114

SMILES: CC(=O)C[C@@H](O)c1ccc(Cl)cc1

---

atom x y z
C1 -0.368 -3.692 -3.565
H2 2.683 -1.486 -1.822
O3 -0.331 3.720 4.244
H4 -2.779 3.583 3.855
H5 -2.637 1.914 3.264
H6 -1.364 1.348 1.320
C7 0.693 -1.004 -1.173
C8 2.086 -0.907 -1.131
C9 -2.285 2.937 3.138
H10 1.162 2.360 2.742
C11 2.704 -0.053 -0.226
C12 0.554 0.650 0.614
C13 -1.561 -3.033 -3.644
C14 0.039 -1.913 -2.118
H15 2.449 1.390 1.332
C16 -0.055 -0.215 -0.295
H17 -2.539 3.254 2.127
H18 3.783 0.016 -0.208
H19 -1.136 -0.287 -0.305
C20 -0.795 3.019 3.363
H21 1.537 -3.426 -2.476
S22 -1.572 -1.632 -2.664
H23 -0.154 -4.602 -4.105
H24 -2.429 -3.292 -4.226
C25 0.113 2.238 2.502
C26 -0.299 1.440 1.505
C27 0.548 -3.051 -2.692
C28 1.952 0.724 0.643

SMILES: CC(=O)/C=C/c1cccc(-c2cccs2)c1